A distorted molecule: calculated positions (Å) and forces (kcal/mol/Å, ±0.2); atoms in the order of the SMILES, hydrogens last

## C=CCC(=S)OCN(C)C

Energy above the relaxed shape: 7.3 kcal/mol

atom x y z Fx Fy Fz
C1 -1.059 1.160 -2.871 -3.3 -44.9 -4.7
C2 0.121 1.542 -2.448 18.6 47.8 16.7
C3 1.249 0.668 -2.040 -5.8 -18.4 -6.2
C4 1.507 0.767 -0.571 10.2 16.5 33.0
S5 2.623 1.807 0.152 -25.2 -25.1 -19.9
O6 0.662 -0.022 0.098 4.3 7.7 -8.0
C7 0.664 0.023 1.563 45.0 -12.5 8.2
N8 -0.317 -0.797 2.121 -14.8 -21.6 -14.7
C9 -1.672 -0.366 1.742 13.1 15.5 34.8
C10 -0.118 -2.246 1.823 -39.0 19.3 -34.9
H11 -1.248 0.085 -2.993 -3.1 11.3 0.2
H12 -1.826 1.839 -3.110 -16.7 15.2 -6.1
H13 0.311 2.625 -2.309 -2.3 -15.3 -3.0
H14 0.978 -0.366 -2.292 5.2 2.5 3.1
H15 2.135 0.954 -2.574 11.2 1.9 -4.5
H16 0.589 1.051 1.870 -8.1 10.1 -0.2
H17 1.677 -0.326 1.877 -15.6 4.6 -5.5
H18 -1.774 0.693 2.021 0.2 -6.4 -2.5
H19 -2.372 -0.922 2.346 -7.3 -4.9 1.2
H20 -1.917 -0.458 0.709 0.0 -6.8 -22.0
H21 -0.317 -2.421 0.696 10.4 -0.1 38.0
H22 -0.876 -2.818 2.392 12.0 6.1 -6.0
H23 0.873 -2.556 2.086 11.1 -2.6 3.0